Bond dissociation enthalpies, calculated (isolated molecules, 298.15 K, some bonds left out, from a machine-learned potential, ±2 kJ/mol):

COCC1NC(=O)NC1=O

| bond | radicals formed | bond dissociation enthalpy (kJ/mol) |
| --- | --- | --- |
| C-O | [CH3] (methyl radical) + [O]CC1NC(=O)NC1=O | 356 |
| C-O | C[O] (methoxy radical) + [CH2]C1NC(=O)NC1=O | 366 |
| C-C | [CH2]OC + O=C1[CH]NC(=O)N1 | 308 |
| C-H | [CH2]OCC1NC(=O)NC1=O + [H] (hydrogen atom) | 407 |
| C-H | CO[CH]C1NC(=O)NC1=O + [H] (hydrogen atom) | 403 |
| C-H | COC[C]1NC(=O)NC1=O + [H] (hydrogen atom) | 352 |
| N-H | COCC1[N]C(=O)NC1=O + [H] (hydrogen atom) | 451 |
| N-H | COCC1NC(=O)[N]C1=O + [H] (hydrogen atom) | 501 |

C(=CC1CCCCO1)c1cccc2cnccc12

| bond | radicals formed | bond dissociation enthalpy (kJ/mol) |
| --- | --- | --- |
| C-C | [CH]=CC1CCCCO1 + [c]1cccc2cnccc12 | 491 |
| C-H | [C](=CC1CCCCO1)c1cccc2cnccc12 + [H] (hydrogen atom) | 420 |
| C-H | [C](=Cc1cccc2cnccc12)C1CCCCO1 + [H] (hydrogen atom) | 462 |
| C-H | C(=Cc1cccc2cnccc12)[C]1CCCCO1 + [H] (hydrogen atom) | 320 |
| C-H | [CH]1CCCOC1C=Cc1cccc2cnccc12 + [H] (hydrogen atom) | 423 |
| C-H | [CH]1CCOC(C=Cc2cccc3cnccc23)C1 + [H] (hydrogen atom) | 415 |
| C-H | [CH]1CCC(C=Cc2cccc3cnccc23)OC1 + [H] (hydrogen atom) | 420 |
| C-H | [CH]1CCCC(C=Cc2cccc3cnccc23)O1 + [H] (hydrogen atom) | 403 |
| C-H | [c]1ccc2cnccc2c1C=CC1CCCCO1 + [H] (hydrogen atom) | 470 |
| C-H | [c]1cc(C=CC2CCCCO2)c2ccncc2c1 + [H] (hydrogen atom) | 471 |
| C-H | [c]1ccc(C=CC2CCCCO2)c2ccncc12 + [H] (hydrogen atom) | 475 |
| C-H | [c]1nccc2c(C=CC3CCCCO3)cccc12 + [H] (hydrogen atom) | 443 |
| C-H | [c]1cc2c(C=CC3CCCCO3)cccc2cn1 + [H] (hydrogen atom) | 455 |
| C-H | [c]1cncc2cccc(C=CC3CCCCO3)c12 + [H] (hydrogen atom) | 472 |

Cc1ccc(C2CNC2=O)cc1

| bond | radicals formed | bond dissociation enthalpy (kJ/mol) |
| --- | --- | --- |
| C-C | [CH3] (methyl radical) + O=C1NCC1c1cc[c]cc1 | 433 |
| C-C | Cc1cc[c]cc1 + O=C1[CH]CN1 | 434 |
| C-H | [CH2]c1ccc(C2CNC2=O)cc1 + [H] (hydrogen atom) | 374 |
| C-H | Cc1[c]cc(C2CNC2=O)cc1 + [H] (hydrogen atom) | 470 |
| C-H | Cc1c[c]c(C2CNC2=O)cc1 + [H] (hydrogen atom) | 469 |
| C-H | Cc1ccc([C]2CNC2=O)cc1 + [H] (hydrogen atom) | 359 |
| C-H | Cc1ccc(C2[CH]NC2=O)cc1 + [H] (hydrogen atom) | 410 |
| N-H | Cc1ccc(C2C[N]C2=O)cc1 + [H] (hydrogen atom) | 453 |

C#Cc1cc(C(N)=O)c(C(C)(C)C)o1

| bond | radicals formed | bond dissociation enthalpy (kJ/mol) |
| --- | --- | --- |
| C-C | [C]#C + CC(C)(C)c1o[c]cc1C(N)=O | 614 |
| C-C | C#Cc1c[c]c(C(C)(C)C)o1 + N[C]=O | 443 |
| C-N | C#Cc1cc([C]=O)c(C(C)(C)C)o1 + [NH2] (amino radical) | 406 |
| C-C | C#Cc1cc(C(N)=O)[c]o1 + C[C](C)C (tert-butyl radical) | 452 |
| C-C | C#Cc1cc(C(N)=O)c([C](C)C)o1 + [CH3] (methyl radical) | 304 |
| C-H | [C]#Cc1cc(C(N)=O)c(C(C)(C)C)o1 + [H] (hydrogen atom) | 520 |
| C-H | C#Cc1[c]c(C(N)=O)c(C(C)(C)C)o1 + [H] (hydrogen atom) | 499 |
| N-H | C#Cc1cc(C([NH])=O)c(C(C)(C)C)o1 + [H] (hydrogen atom) | 462 |
| C-H | C#Cc1cc(C(N)=O)c(C([CH2])(C)C)o1 + [H] (hydrogen atom) | 428 |